**Geometry (computed, isolated molecules, Å, at the energy minimum)**

19
C8H9ClS
C 2.23 2.63 -1.07
C -1.22 -1.10 0.50
C -0.12 -1.84 0.07
C -1.16 0.28 0.43
H -2.64 -2.71 0.51
H 2.09 2.97 -0.04
H -3.31 -1.14 1.00
S 2.55 0.87 -1.13
H 1.86 -1.80 -0.74
H 3.11 3.11 -1.49
H 1.36 2.90 -1.67
C -0.02 0.93 -0.06
C 1.01 -1.22 -0.41
C -2.43 -1.78 1.04
C 1.07 0.18 -0.49
H -0.15 -2.93 0.13
H -2.00 0.88 0.76
H -0.01 2.01 -0.10
Cl -2.23 -2.24 2.77
SMILES: CSc1ccc(CCl)cc1

35
C16H17NSi
H -1.75 -4.15 0.62
H -0.03 -2.55 -3.65
N 2.64 6.84 3.40
H -3.56 -2.46 -1.23
H -3.28 -3.57 -2.58
C 1.79 4.64 2.31
C -0.52 -1.39 -0.66
H -0.51 -0.24 -2.49
C 0.88 2.27 1.14
C 0.42 2.66 2.40
H 0.41 -0.10 2.35
C 1.80 3.09 0.47
C -0.31 -0.23 -1.43
C -2.89 -2.69 -2.07
C 0.19 -0.13 1.29
C 2.26 5.86 2.91
C 0.14 0.95 -0.85
H -0.40 -4.26 -3.44
C -0.04 -3.36 -2.93
H -0.31 2.05 2.92
Si -1.14 -2.96 -1.47
H 0.98 -3.54 -2.61
C -0.25 -1.31 0.71
C 0.87 3.84 2.99
H 0.51 4.14 3.96
H 0.27 1.83 -1.46
H 2.18 2.79 -0.49
H -0.09 -4.53 0.14
H -1.45 -5.28 -0.69
C -1.10 -4.35 -0.23
H -2.94 -1.85 -2.77
C 0.40 1.02 0.52
C 2.25 4.26 1.05
H -0.39 -2.18 1.34
H 2.97 4.89 0.54
SMILES: C[Si](C)(C)c1ccc(-c2ccc(C#N)cc2)cc1

32
C16H16
C 2.94 -2.00 1.51
C -3.54 2.41 -0.04
C -0.25 0.75 -0.93
C -2.33 1.55 0.01
C 1.65 -1.60 -0.91
H 4.84 -3.85 1.44
C 2.77 -2.42 -0.84
H 1.47 -0.69 2.34
H -2.86 0.67 1.89
C 1.82 -1.18 1.45
H -2.45 4.17 -0.84
C -3.43 3.84 -0.52
C -0.04 -0.10 0.16
H -1.49 2.21 -1.86
H -0.88 -0.77 2.02
C 3.44 -2.63 0.37
H -5.22 2.88 -1.41
C -4.15 2.83 -1.35
C -1.00 -0.11 1.18
H 0.49 0.79 -1.71
H 4.56 -4.36 -0.22
C 4.66 -3.50 0.43
H 3.13 -2.91 -1.74
H -3.66 2.47 -2.25
H -4.24 2.24 0.77
H -4.02 4.59 -0.01
C -2.13 0.70 1.10
C -1.37 1.56 -1.00
H 5.55 -2.94 0.11
H 3.44 -2.15 2.46
C 1.15 -0.97 0.24
H 1.14 -1.47 -1.85
SMILES: Cc1ccc(-c2ccc(C3CC3)cc2)cc1

25
C13H11Cl
C 0.08 0.03 -0.02
H -1.05 -2.39 -0.47
C -3.02 -2.10 0.31
C 4.12 1.27 -0.99
H 2.42 -0.26 -2.47
C 1.98 0.05 -1.53
H 0.38 1.15 1.79
H 4.22 1.49 -2.05
C 0.69 -0.36 -1.22
Cl -5.50 -1.72 1.32
C 2.71 0.86 -0.66
C 0.81 0.85 0.85
C 2.10 1.25 0.53
C -1.29 -0.40 0.32
H 0.13 -0.97 -1.92
C -1.73 -1.69 0.00
H 2.65 1.88 1.22
C -2.18 0.47 0.95
C -3.47 0.07 1.27
H 4.41 2.14 -0.42
H -3.35 -3.10 0.07
H 4.82 0.46 -0.76
H -4.16 0.75 1.75
C -3.88 -1.21 0.94
H -1.87 1.48 1.18
SMILES: Cc1ccc(-c2ccc(Cl)cc2)cc1